# Bonds broken and formed (calculated, isolated molecules, 298.15 K, bond dissociation enthalpies in kJ/mol, ±2 kJ/mol)

COC1CCCC1NC(C)=O + OO -> COC1CCCC1O + CC(=O)NO; broken C-N in COC1CCCC1NC(C)=O 403, O-O in OO 210; formed C-O in COC1CCCC1O 398, N-O in CC(=O)NO 294; ΔH 613 - 692 = -79 kJ/mol

COC(O)(C#N)COC(C)=O + N -> CC(N)=O + COC(O)(C#N)CO; broken C-O in COC(O)(C#N)COC(C)=O 420, N-H in N 449; formed C-N in CC(N)=O 410, O-H in COC(O)(C#N)CO 451; ΔH 869 - 861 = 8 kJ/mol

C#CCOC(=O)c1nc(N(C)C)c[nH]1 + CCl -> C + C#CC(Cl)OC(=O)c1nc(N(C)C)c[nH]1; broken H-C in C#CCOC(=O)c1nc(N(C)C)c[nH]1 365, C-Cl in CCl 350; formed H-C in C 438, C-Cl in C#CC(Cl)OC(=O)c1nc(N(C)C)c[nH]1 286; ΔH 715 - 724 = -9 kJ/mol